Calculated tautomers (gas phase, 298.15 K, machine-learned potential, ±0.5 kcal/mol):

tautomer A: tautomer B; ΔH (A to B) (kcal/mol); ΔG (A to B) (kcal/mol)
CSCC=CC(=O)CC#N: CSCC=CC(O)=CC#N; 1.7; 1.8
CSCC=CC(=O)CC(C)(C)C: CSCC=CC(O)=CC(C)(C)C; 10.1; 9.9
CSCC=CC(=O)CC(C)=O: CSCC=CC(O)=CC(C)=O; -3.0; -2.8
CSCC=CC(=O)CC(C)=O: C=C(O)CC(=O)C=CCSC; 11.0; 11.8
CSCC=CC(=O)CC(C)=O: C=C(O)C=C(O)C=CCSC; 15.0; 15.6
CSCC=CC(=O)CC(C)=O: CSCC=CC(=O)C=C(C)O; 8.6; 9.1
CSCC=CC(=O)CC(F)(F)F: CSCC=CC(O)=CC(F)(F)F; 7.1; 7.0
CSCC=CC(=O)CC(N)=O: CSCC=CC(O)=CC(=N)O; 11.2; 12.4
CSCC=CC(=O)CC(N)=O: CSCC=CC(=O)C=C(N)O; 3.4; 4.0
CSCC=CC(=O)CC(N)=O: CSCC=CC(=O)CC(=N)O; 13.3; 13.4
CSCC=CC(=O)CC(N)=O: CSCC=CC(O)=CC(N)=O; -2.7; -2.7
CSCC=CC(=O)CC1CC1: CSCC=CC(O)=CC1CC1; 8.4; 8.4
CSCC=CC(=O)CCN: CSCC=CC(O)=CCN; 6.7; 7.1
CSCC=CC(=O)CCc1ccccc1: CSCC=CC(O)=CCc1ccccc1; 10.5; 11.0